**Reaction energies, computed (isolated molecules, 298.15 K, machine-learned potential, ±0.04 eV)**

reaction: ΔH (eV)
COC(=O)c1ccc2ccc(C(N)=O)c([N+](=O)[O-])c2n1 + water, O ⇌ COC(=O)c1ccc2ccc(C(N)=O)cc2n1 + nitric acid, O[N+](=O)[O-]: 0.977
methanol, CO + Cc1ccc2ccc(C(=O)O)nc2c1 ⇌ COC(=O)c1ccc2ccc(C)cc2n1 + water, O: -0.054
Cc1ccc2ccc(C(=O)OCCl)cc2n1 + hydrogen chloride, Cl ⇌ COC(=O)c1ccc2ccc(C)nc2c1 + chlorine, ClCl: 1.158
methanol, CO + O=C(O)c1ccc2ccc(C3CC3)nc2c1 ⇌ COC(=O)c1ccc2ccc(C3CC3)nc2c1 + water, O: -0.215